# Enthalpies of isomers of C12H12N4O2S2 (computed, isolated molecules, 298.15 K, from a machine-learned potential, ±0.013 eV)

isomer                                           enthalpy above the lowest of these (eV)
C#C[C@@]1(N(COC)c2ncns2)SC[C@@H](C=O)[C@H]1C#N   0.000
C#C[C@@]1(N(COC)c2ncns2)SC[C@@H](C=O)[C@@H]1C#N  0.069
C#C[C@@]1(N(COC)c2ncns2)SC[C@H](C=O)[C@@H]1C#N   0.046
C#C[C@@]1(N(COC)c2ncns2)SC[C@H](C=O)[C@H]1C#N    0.006